Calculated vibrations of N#C[C@H]1CCCCCC[C@]1(O)CO, C10H17NO2 (gas phase, harmonic):

Harmonic vibrations (cm^-1): 62, 71, 141, 186, 190, 193, 218, 237, 259, 286, 306, 366, 367, 407, 415, 445, 452, 483, 561, 584, 596, 640, 753, 792, 818, 852, 871, 891, 911, 949, 968, 997, 1031, 1054, 1072, 1079, 1105, 1118, 1134, 1141, 1175, 1182, 1237, 1238, 1266, 1279, 1303, 1309, 1338, 1341, 1357, 1374, 1388, 1394, 1394, 1400, 1406, 1429, 1440, 1475, 1490, 1497, 1500, 1503, 1506, 1523, 2274, 3014, 3018, 3020, 3022, 3039, 3045, 3052, 3065, 3070, 3071, 3080, 3082, 3090, 3110, 3124, 3718, 3794
Zero-point energy: 696.4 kJ/mol
Entropy at 298.15 K (vibrations below 60 cm^-1 counted as 60): 459.7 J/(mol K)
Rotational constants (GHz): 1.228, 0.634, 0.484